## Calculated geometry (isolated molecules, Å, at the energy minimum)

17
C5H7NO4
H 0.3200 -0.5675 1.7313
C -0.6562 0.1137 0.0106
C -0.6297 -0.3411 1.2626
O 0.3756 0.7839 -1.9661
H -0.8296 -1.2528 3.6370
C 1.5744 1.0229 -2.7307
C -1.9014 -0.5431 2.0152
O 2.2371 -0.1437 -3.0446
H 2.1936 1.7120 -2.1579
O -2.9932 -0.2965 1.5422
H 1.2231 1.4718 -3.6512
H 2.6474 -0.4566 -2.2322
N -1.7337 -1.0219 3.2750
C 0.6044 0.3104 -0.7360
H -2.5508 -1.2102 3.8257
O 1.7120 0.0743 -0.3052
H -1.5929 0.3442 -0.4755
SMILES: NC(=O)/C=C/C(=O)OCO

17
C5H7NO4
C -0.0015 2.6547 -0.6970
O -0.5791 -1.5811 1.0617
C -0.5601 1.9862 0.5243
H -0.5577 -2.9105 -0.5011
O 0.5033 -0.6666 -0.6663
O 1.1651 -3.0793 0.6117
H -0.6924 -3.5821 1.1606
H 0.7886 0.9278 -1.4910
C -0.1917 -2.8645 0.5233
N 0.6669 1.9222 -1.6055
H 1.5825 -2.5460 -0.0714
H -1.1462 0.5523 1.9009
O -0.1833 3.8580 -0.8046
C -0.1691 -0.5354 0.3392
H 1.0233 2.4086 -2.4075
H -1.0037 2.7370 1.1651
C -0.6450 0.7186 0.9577
SMILES: NC(=O)/C=C\C(=O)OCO